Molecules in contact, computed (gas phase, best geometry found, against the relaxed molecules far apart, from a machine-learned potential, ±0.004 eV)

pair                     binding energy (eV)
C#CC(C)C with ClC(Cl)Cl  0.197